# Conformers (computed, gas phase, atoms numbered as in the SMILES, hydrogens last, from a machine-learned potential, ±0.4 kJ/mol)

## CO[C@H]1CC[C@]2(NN)C[C@@H](/C=N\c3cccc(C)c3)[C@H]2C1

| conformer | shape | ΔE (kJ/mol) |
| --- | --- | --- |
| 1 | C1-O2-C3-C4 170°; C5-C6-N7-N8 -66°; C6-N7-N8-H31 -87°; C9-C10-C11-N12 162°; C11-N12-C13-C14 60°; O2 on C3 equatorial; N7 on C6 axial; C9 on C6 equatorial; C10 on C20 equatorial | 0.0 |
| 2 | C1-O2-C3-C4 168°; C5-C6-N7-N8 -67°; C6-N7-N8-H31 87°; C9-C10-C11-N12 -178°; C11-N12-C13-C14 -107°; O2 on C3 equatorial; N7 on C6 axial; C9 on C6 equatorial; C10 on C20 equatorial | 2.0 |
| 3 | C1-O2-C3-C4 169°; C5-C6-N7-N8 -67°; C6-N7-N8-H31 -88°; C9-C10-C11-N12 -173°; C11-N12-C13-C14 -103°; O2 on C3 equatorial; N7 on C6 axial; C9 on C6 equatorial; C10 on C20 equatorial | 3.2 |
| 4 | C1-O2-C3-C4 72°; C5-C6-N7-N8 -69°; C6-N7-N8-H31 90°; C9-C10-C11-N12 -94°; C11-N12-C13-C14 -105°; O2 on C3 equatorial; N7 on C6 axial; C9 on C6 equatorial; C10 on C20 equatorial | 8.0 |
| 5 | C1-O2-C3-C4 159°; C5-C6-N7-N8 -69°; C6-N7-N8-H31 91°; C9-C10-C11-N12 -176°; C11-N12-C13-C14 -106°; hydrogen bond N7-H···O2 2.01 Å | 9.3 |

## C=C(CO/C=C/CCO)c1ccco1

| conformer | shape | ΔE (kJ/mol) |
| --- | --- | --- |
| 1 | C1-C2-C3-O4 -122°; C2-C3-O4-C5 61°; C3-O4-C5-C6 -144°; C5-C6-C7-C8 -104°; C6-C7-C8-O9 63° | 0.0 |
| 2 | C1-C2-C3-O4 123°; C2-C3-O4-C5 -66°; C3-O4-C5-C6 171°; C5-C6-C7-C8 -106°; C6-C7-C8-O9 62° | 2.6 |
| 3 | C1-C2-C3-O4 118°; C2-C3-O4-C5 179°; C3-O4-C5-C6 -1°; C5-C6-C7-C8 -120°; C6-C7-C8-O9 -63° | 4.7 |
| 4 | C1-C2-C3-O4 117°; C2-C3-O4-C5 179°; C3-O4-C5-C6 0°; C5-C6-C7-C8 121°; C6-C7-C8-O9 62° | 4.8 |
| 5 | C1-C2-C3-O4 -117°; C2-C3-O4-C5 -178°; C3-O4-C5-C6 -1°; C5-C6-C7-C8 -118°; C6-C7-C8-O9 60° | 7.8 |

## C=C(CO/C=C\CCO)c1ccco1

| conformer | shape | ΔE (kJ/mol) |
| --- | --- | --- |
| 1 | C1-C2-C3-O4 123°; C2-C3-O4-C5 -66°; C3-O4-C5-C6 141°; C5-C6-C7-C8 -107°; C6-C7-C8-O9 -179° | 0.0 |
| 2 | C1-C2-C3-O4 -5°; C2-C3-O4-C5 -77°; C3-O4-C5-C6 -179°; C5-C6-C7-C8 -85°; C6-C7-C8-O9 59° | 0.6 |
| 3 | C1-C2-C3-O4 -3°; C2-C3-O4-C5 -78°; C3-O4-C5-C6 171°; C5-C6-C7-C8 5°; C6-C7-C8-O9 -68° | 2.2 |
| 4 | C1-C2-C3-O4 125°; C2-C3-O4-C5 -65°; C3-O4-C5-C6 164°; C5-C6-C7-C8 93°; C6-C7-C8-O9 177° | 3.5 |
| 5 | C1-C2-C3-O4 -123°; C2-C3-O4-C5 67°; C3-O4-C5-C6 -157°; C5-C6-C7-C8 -95°; C6-C7-C8-O9 179° | 3.8 |

## C=C(OC(F)(F)F)[C@H]1[C@H](NO)[C@H]1C(N)=O

| conformer | shape | ΔE (kJ/mol) |
| --- | --- | --- |
| 1 | C1-C2-O3-C4 13°; C2-O3-C4-F5 175°; C1-C2-C8-C9 156°; C8-C9-N10-O11 94°; C9-N10-O11-H21 -122° | 0.0 |
| 2 | C1-C2-O3-C4 -102°; C2-O3-C4-F5 -64°; C1-C2-C8-C9 -1°; C8-C9-N10-O11 -30°; C9-N10-O11-H21 -126° | 0.5 |
| 3 | C1-C2-O3-C4 -130°; C2-O3-C4-F5 -77°; C1-C2-C8-C9 -117°; C8-C9-N10-O11 -162°; C9-N10-O11-H21 124° | 1.3 |
| 4 | C1-C2-O3-C4 -132°; C2-O3-C4-F5 -78°; C1-C2-C8-C9 -115°; C8-C9-N10-O11 -161°; C9-N10-O11-H21 123° | 1.8 |
| 5 | C1-C2-O3-C4 -133°; C2-O3-C4-F5 -78°; C1-C2-C8-C9 -115°; C8-C9-N10-O11 -30°; C9-N10-O11-H21 -128° | 5.4 |

## C=C(OC(F)(F)F)[C@H]1[C@H](NO)[C@@H]1C(N)=O

| conformer | shape | ΔE (kJ/mol) |
| --- | --- | --- |
| 1 | C1-C2-O3-C4 138°; C2-O3-C4-F5 76°; C1-C2-C8-C9 33°; C8-C9-N10-O11 -148°; C9-N10-O11-H21 -129°; hydrogen bond N10-H···O15 2.11 Å | 0.0 |
| 2 | C1-C2-O3-C4 2°; C2-O3-C4-F5 -62°; C1-C2-C8-C9 27°; C8-C9-N10-O11 -154°; C9-N10-O11-H21 85°; hydrogen bond O11-H···O15 1.94 Å | 1.4 |
| 3 | C1-C2-O3-C4 -135°; C2-O3-C4-F5 165°; C1-C2-C8-C9 -100°; C8-C9-N10-O11 -145°; C9-N10-O11-H21 -128°; hydrogen bond N10-H···O15 2.17 Å | 2.7 |
| 4 | C1-C2-O3-C4 117°; C2-O3-C4-F5 -169°; C1-C2-C8-C9 31°; C8-C9-N10-O11 -155°; C9-N10-O11-H21 84°; hydrogen bond O11-H···O15 1.93 Å | 3.3 |
| 5 | C1-C2-O3-C4 -2°; C2-O3-C4-F5 -179°; C1-C2-C8-C9 -94°; C8-C9-N10-O11 -155°; C9-N10-O11-H21 85°; hydrogen bond O11-H···O15 1.97 Å | 3.6 |

## C=C(OC(F)(F)F)[C@H]1[C@@H](NO)[C@H]1C(N)=O

| conformer | shape | ΔE (kJ/mol) |
| --- | --- | --- |
| 1 | C1-C2-O3-C4 3°; C2-O3-C4-F5 60°; C1-C2-C8-C9 -119°; C8-C9-N10-O11 160°; C9-N10-O11-H21 -98° | 0.0 |
| 2 | C1-C2-O3-C4 -5°; C2-O3-C4-F5 -177°; C1-C2-C8-C9 46°; C8-C9-N10-O11 153°; C9-N10-O11-H21 130°; hydrogen bond N10-H···O15 2.04 Å | 0.0 |
| 3 | C1-C2-O3-C4 -8°; C2-O3-C4-F5 -59°; C1-C2-C8-C9 -121°; C8-C9-N10-O11 -93°; C9-N10-O11-H21 92° | 1.9 |
| 4 | C1-C2-O3-C4 129°; C2-O3-C4-F5 -165°; C1-C2-C8-C9 45°; C8-C9-N10-O11 -79°; C9-N10-O11-H21 -124°; hydrogen bond N10-H···O15 2.04 Å | 2.2 |
| 5 | C1-C2-O3-C4 125°; C2-O3-C4-F5 -165°; C1-C2-C8-C9 46°; C8-C9-N10-O11 146°; C9-N10-O11-H21 -75°; hydrogen bond O11-H···O15 2.05 Å | 7.3 |